**Geometry (calculated, gas phase, Å, at the energy minimum)**

**CN(C)C/C=C/C(=O)CC(=O)O, C8H13NO3**

25
CN(C)C/C=C/C(=O)CC(=O)O C8H13NO3
C 1.3424 -2.6119 2.2424
N 0.9392 -1.3605 1.6243
C 1.7612 -0.2710 2.1272
C 1.0312 -1.4519 0.1821
C 0.2202 -0.4261 -0.5464
C -0.7108 0.3487 0.0210
C -1.5232 1.3288 -0.7121
O -2.3630 1.9823 -0.1052
C -1.2999 1.5049 -2.1992
C -2.1428 2.5199 -2.9684
O -1.9638 2.6694 -4.1462
O -3.0577 3.2074 -2.2937
H 1.2492 -2.5263 3.3232
H 0.6925 -3.4166 1.9039
H 2.3840 -2.8791 2.0075
H 2.8295 -0.4365 1.9207
H 1.4642 0.6685 1.6665
H 1.6277 -0.1827 3.2034
H 0.6680 -2.4356 -0.1293
H 2.0767 -1.3925 -0.1668
H 0.4134 -0.3538 -1.6107
H -0.9170 0.2732 1.0804
H -1.4439 0.5446 -2.6959
H -0.2572 1.7717 -2.3737
H -3.0201 2.9250 -1.3548

Rotational constants (GHz): 2.675, 0.321, 0.301

**CN(C)C/C=C/C(=O)CC1CC1, C10H17NO**

29
CN(C)C/C=C/C(=O)CC1CC1 C10H17NO
C -2.8306 1.2890 2.6998
N -1.7432 0.8362 1.8514
C -0.6500 1.7929 1.8906
C -2.2130 0.6452 0.4867
C -1.1973 -0.0752 -0.3398
C -0.7293 0.3666 -1.5113
C 0.2607 -0.3495 -2.3459
O 0.5754 0.1063 -3.4301
C 0.9085 -1.6132 -1.8210
C 1.9509 -1.2929 -0.7731
C 3.1962 -2.1289 -0.7059
C 3.2619 -0.7176 -1.2249
H -2.4721 1.3968 3.7218
H -3.6347 0.5553 2.6921
H -3.2393 2.2584 2.3745
H -0.9598 2.7871 1.5316
H -0.2922 1.8919 2.9136
H 0.1729 1.4478 1.2677
H -3.1199 0.0374 0.5341
H -2.4808 1.6006 0.0066
H -0.8444 -1.0120 0.0765
H -1.0716 1.3075 -1.9266
H 1.3856 -2.0951 -2.6735
H 0.1588 -2.2956 -1.4169
H 1.5690 -0.9274 0.1705
H 3.2931 -2.9311 -1.4222
H 3.6197 -2.3317 0.2655
H 3.7335 0.0280 -0.6038
H 3.3920 -0.5768 -2.2879

Rotational constants (GHz): 1.461, 0.429, 0.368

**CN(C)C/C=C\C(=O)CCO, C8H15NO2**

26
CN(C)C/C=C\C(=O)CCO C8H15NO2
C -1.6459 -0.4021 -1.8290
N -0.3190 -0.1674 -1.2779
C 0.6862 -0.8758 -2.0605
C -0.0353 1.2712 -1.2493
C 1.1932 1.5718 -0.4305
C 1.2378 1.4630 0.9009
C 0.0722 1.0416 1.7282
O -1.0356 1.5181 1.5740
C 0.3001 -0.0664 2.7319
C -0.3894 -1.3360 2.2275
O 0.1689 -1.8049 1.0215
H -1.7343 -0.0347 -2.8610
H -2.3871 0.1030 -1.2127
H -1.8540 -1.4708 -1.8238
H 1.6700 -0.7198 -1.6217
H 0.7029 -0.5343 -3.1049
H 0.4716 -1.9427 -2.0423
H -0.8950 1.7683 -0.8081
H 0.0945 1.6545 -2.2709
H 2.1021 1.8362 -0.9564
H 2.1766 1.6018 1.4233
H -0.1471 0.2332 3.6808
H 1.3626 -0.2611 2.8730
H -1.4587 -1.1331 2.1197
H -0.2659 -2.1285 2.9635
H -0.0711 -1.1852 0.3049

Rotational constants (GHz): 1.416, 0.894, 0.734

**CN(C)C/C=C/C(=O)CCl, C7H12ClNO**

22
CN(C)C/C=C/C(=O)CCl C7H12ClNO
C -0.7916 -0.9993 1.6994
N 0.1667 -1.6100 0.7926
C 0.0318 -3.0550 0.8216
C -0.0187 -1.1169 -0.5625
C 0.3172 0.3358 -0.6597
C -0.4677 1.2472 -1.2432
C -0.1290 2.6740 -1.3837
O -0.8384 3.4257 -2.0219
C 1.1350 3.2176 -0.7388
Cl 0.9813 3.2114 1.0390
H -0.6715 0.0822 1.7005
H -0.6167 -1.3664 2.7088
H -1.8307 -1.2329 1.4187
H -0.9675 -3.3874 0.5004
H 0.2013 -3.4150 1.8346
H 0.7733 -3.5081 0.1657
H 0.6577 -1.6773 -1.2133
H -1.0447 -1.2888 -0.9285
H 1.2587 0.6244 -0.2060
H -1.4209 0.9692 -1.6761
H 1.2650 4.2455 -1.0559
H 2.0092 2.6241 -0.9917

Rotational constants (GHz): 1.851, 0.529, 0.450

**CN(C)C/C=C/C(=O)CO, C7H13NO2**

23
CN(C)C/C=C/C(=O)CO C7H13NO2
C -1.9290 -1.0449 0.8621
N -2.0028 -0.1471 -0.2786
C -3.1903 -0.4346 -1.0635
C -0.8124 -0.2668 -1.1054
C 0.3897 0.2887 -0.4135
C 1.5346 -0.3798 -0.2429
C 2.7218 0.1859 0.4177
O 3.7348 -0.4752 0.5620
C 2.7031 1.6134 0.9318
O 3.9319 1.9469 1.5076
H -2.8139 -0.9155 1.4819
H -1.0513 -0.8160 1.4630
H -1.8700 -2.1003 0.5535
H -4.0735 -0.3269 -0.4371
H -3.2656 0.2706 -1.8893
H -3.1824 -1.4558 -1.4749
H -0.6236 -1.3094 -1.4089
H -0.9828 0.3132 -2.0159
H 0.2848 1.3037 -0.0460
H 1.6467 -1.3999 -0.5897
H 2.4750 2.2836 0.0982
H 1.8966 1.7129 1.6646
H 4.4785 1.1533 1.4234

Rotational constants (GHz): 3.436, 0.469, 0.456

**CN(C)C/C=C/C(=O)C[N+](=O)[O-], C7H12N2O3**

24
CN(C)C/C=C/C(=O)C[N+](=O)[O-] C7H12N2O3
C 0.2253 -1.0382 3.0459
N 0.1053 -0.7741 1.6230
C -0.7259 -1.7920 0.9981
C 1.4131 -0.7217 1.0012
C 1.4305 -0.0167 -0.3157
C 0.4204 0.7102 -0.8025
C 0.5546 1.3746 -2.1112
O 1.5748 1.4030 -2.7637
C -0.6577 2.1213 -2.6691
N -1.9337 1.5609 -2.1542
O -2.2491 0.4563 -2.5703
O -2.5564 2.2130 -1.3303
H -0.7670 -1.0642 3.4917
H 0.7204 -1.9990 3.2547
H 0.7957 -0.2431 3.5226
H -1.7196 -1.7700 1.4409
H -0.3055 -2.8004 1.1330
H -0.8227 -1.6003 -0.0682
H 2.0973 -0.1886 1.6678
H 1.8451 -1.7291 0.8709
H 2.3376 -0.0950 -0.9053
H -0.4981 0.8129 -0.2403
H -0.6191 3.1648 -2.3708
H -0.6654 2.0155 -3.7482

Rotational constants (GHz): 1.339, 0.520, 0.420